## Geometry and vibrations (calculated, isolated molecules, Å, at the energy minimum)

### O=C(NCF)OCBr, C3H5BrFNO2

Frequencies (harmonic, cm-1): 45, 48, 89, 106, 246, 303, 368, 450, 521, 602, 647, 684, 786, 889, 979, 1026, 1071, 1153, 1207, 1248, 1294, 1322, 1340, 1440, 1476, 1512, 1561, 1835, 3106, 3135, 3178, 3224, 3653
Zero-point energy: 58.0 kcal/mol
Entropy at 298.15 K (vibrations below 60 cm^-1 counted as 60): 398.3 J/(mol K)
Rotational constants (GHz): 5.080, 0.477, 0.473

13
O=C(NCF)OCBr C3H5BrFNO2
O -1.340 -0.344 -0.169
C -0.206 -0.011 0.038
N 0.848 -0.160 -0.813
C 0.635 -0.520 -2.163
F 0.419 0.599 -2.953
O 0.234 0.570 1.192
C -0.715 0.628 2.217
Br -0.735 -1.017 3.252
H 1.721 0.252 -0.538
H -0.249 -1.146 -2.225
H 1.515 -1.020 -2.556
H -0.410 1.414 2.892
H -1.717 0.755 1.826

### FCC[C@H](F)c1cccs1, C7H8F2S

Frequencies (harmonic, cm-1): 30, 55, 102, 122, 176, 240, 318, 353, 450, 514, 544, 608, 651, 692, 717, 766, 832, 850, 880, 919, 926, 980, 1062, 1084, 1100, 1112, 1129, 1227, 1230, 1260, 1286, 1336, 1360, 1396, 1424, 1431, 1462, 1482, 1523, 1585, 3048, 3075, 3084, 3105, 3135, 3210, 3228, 3255
Zero-point energy: 86.3 kcal/mol
Entropy at 298.15 K (vibrations below 60 cm^-1 counted as 60): 412.4 J/(mol K)
Rotational constants (GHz): 2.696, 0.590, 0.558

18
FCC[C@H](F)c1cccs1 C7H8F2S
F 3.370 0.819 0.351
C 2.958 -0.221 -0.477
C 1.479 -0.090 -0.744
C 0.653 -0.222 0.520
F 0.931 -1.476 1.079
C -0.814 -0.091 0.304
C -1.667 0.775 0.930
C -3.012 0.640 0.492
C -3.150 -0.333 -0.455
S -1.656 -1.080 -0.825
H 3.532 -0.153 -1.399
H 3.187 -1.155 0.031
H 1.176 -0.865 -1.453
H 1.270 0.878 -1.201
H 0.965 0.522 1.254
H -1.338 1.479 1.680
H -3.835 1.229 0.864
H -4.050 -0.656 -0.951

### COC(=O)CC[C@H](C)C(=O)OC, C8H14O4

Frequencies (harmonic, cm-1): 23, 55, 74, 110, 120, 158, 169, 177, 197, 212, 235, 249, 285, 307, 350, 432, 454, 469, 621, 656, 750, 776, 837, 851, 888, 936, 980, 1028, 1036, 1053, 1088, 1118, 1140, 1186, 1188, 1207, 1221, 1223, 1237, 1264, 1301, 1334, 1368, 1396, 1410, 1416, 1475, 1478, 1484, 1491, 1496, 1497, 1505, 1507, 1509, 1513, 1780, 1786, 3041, 3051, 3063, 3064, 3069, 3072, 3103, 3123, 3125, 3130, 3148, 3149, 3179, 3180
Zero-point energy: 138.1 kcal/mol
Entropy at 298.15 K (vibrations below 60 cm^-1 counted as 60): 485.0 J/(mol K)
Rotational constants (GHz): 1.180, 0.804, 0.597

26
COC(=O)CC[C@H](C)C(=O)OC C8H14O4
C 2.563 -1.095 1.688
O 2.431 -0.012 0.761
C 1.796 -0.326 -0.375
O 1.459 -1.449 -0.665
C 1.524 0.899 -1.204
C 0.319 1.688 -0.677
C -1.016 0.960 -0.806
C -2.179 1.903 -0.487
C -1.095 -0.211 0.146
O -0.678 -0.198 1.280
O -1.722 -1.256 -0.402
C -1.777 -2.419 0.432
H 3.114 -0.693 2.530
H 1.575 -1.428 1.998
H 3.103 -1.921 1.232
H 2.406 1.538 -1.179
H 1.348 0.575 -2.227
H 0.482 1.949 0.369
H 0.251 2.619 -1.241
H -1.133 0.572 -1.819
H -2.178 2.745 -1.177
H -3.135 1.389 -0.573
H -2.082 2.286 0.528
H -0.766 -2.748 0.662
H -2.300 -3.168 -0.149
H -2.309 -2.201 1.354

### Cc1cccc(C(C)C)c1C(F)(F)F, C11H13F3

Frequencies (harmonic, cm-1): 28, 51, 93, 145, 175, 201, 232, 248, 260, 262, 278, 304, 328, 345, 406, 431, 499, 510, 542, 581, 588, 615, 620, 726, 777, 795, 805, 869, 922, 936, 952, 977, 1000, 1044, 1058, 1065, 1079, 1143, 1147, 1157, 1181, 1195, 1200, 1270, 1284, 1315, 1321, 1352, 1400, 1403, 1423, 1428, 1482, 1493, 1499, 1503, 1506, 1512, 1515, 1522, 1634, 1643, 3034, 3039, 3059, 3106, 3111, 3119, 3121, 3134, 3137, 3154, 3181, 3192, 3206
Zero-point energy: 137.1 kcal/mol
Entropy at 298.15 K (vibrations below 60 cm^-1 counted as 60): 474.2 J/(mol K)
Rotational constants (GHz): 0.847, 0.694, 0.449

27
Cc1cccc(C(C)C)c1C(F)(F)F C11H13F3
C -1.011 0.836 3.179
C -0.458 0.053 2.012
C -0.004 -1.237 2.282
C 0.525 -2.043 1.287
C 0.596 -1.571 -0.011
C 0.146 -0.293 -0.342
C 0.267 0.134 -1.796
C -0.406 -0.872 -2.730
C 1.736 0.330 -2.171
C -0.370 0.520 0.685
C -0.822 1.910 0.304
F -1.228 2.658 1.330
F -1.851 1.878 -0.562
F 0.164 2.604 -0.291
H -0.988 0.208 4.066
H -2.038 1.149 3.011
H -0.426 1.730 3.381
H -0.069 -1.606 3.296
H 0.875 -3.038 1.525
H 1.008 -2.203 -0.785
H -0.237 1.082 -1.943
H -1.450 -1.020 -2.459
H 0.092 -1.841 -2.707
H -0.367 -0.505 -3.755
H 2.200 1.092 -1.546
H 2.296 -0.597 -2.049
H 1.821 0.641 -3.212

### O=C(Nc1cnccn1)Nc1nnn[nH]1, C6H6N8O

Frequencies (harmonic, cm-1): 36, 66, 91, 102, 112, 210, 223, 271, 344, 379, 417, 423, 528, 559, 618, 635, 638, 719, 727, 737, 750, 762, 785, 852, 855, 909, 932, 987, 1003, 1030, 1034, 1050, 1086, 1093, 1141, 1177, 1216, 1256, 1265, 1318, 1348, 1361, 1415, 1479, 1515, 1516, 1575, 1602, 1638, 1667, 1766, 3164, 3198, 3216, 3419, 3630, 3640
Zero-point energy: 93.6 kcal/mol
Entropy at 298.15 K (vibrations below 60 cm^-1 counted as 60): 452.0 J/(mol K)
Rotational constants (GHz): 1.740, 0.302, 0.257

21
O=C(Nc1cnccn1)Nc1nnn[nH]1 C6H6N8O
O -0.833 -0.666 -2.497
C -0.470 -0.388 -1.368
N -0.854 -1.187 -0.302
C -0.588 -1.088 1.055
C -1.138 -2.052 1.921
N -0.925 -2.020 3.222
C -0.156 -1.021 3.685
C 0.383 -0.076 2.837
N 0.170 -0.103 1.514
N 0.311 0.683 -1.059
C 0.768 1.559 -2.014
N 1.517 2.606 -1.760
N 1.736 3.181 -2.976
N 1.158 2.526 -3.918
N 0.533 1.485 -3.326
H -1.433 -1.953 -0.602
H -1.758 -2.852 1.533
H 0.022 -0.988 4.750
H 1.000 0.729 3.208
H 0.566 0.833 -0.086
H -0.010 0.794 -3.818

### C[Si](C)(C)[C@H]1CCN[C@H](NN)[C@@H]1[N+](=O)[O-], C8H20N4O2Si

Frequencies (harmonic, cm-1): 42, 45, 65, 92, 118, 128, 150, 164, 171, 179, 182, 193, 210, 223, 227, 272, 278, 295, 311, 333, 359, 382, 446, 508, 602, 628, 662, 683, 700, 703, 735, 742, 764, 769, 789, 814, 832, 861, 865, 874, 880, 906, 945, 958, 992, 1035, 1075, 1086, 1094, 1130, 1163, 1183, 1209, 1234, 1266, 1288, 1292, 1294, 1301, 1310, 1322, 1348, 1370, 1377, 1389, 1408, 1422, 1456, 1462, 1462, 1471, 1474, 1479, 1484, 1490, 1504, 1515, 1600, 1676, 2983, 3010, 3024, 3026, 3027, 3029, 3039, 3088, 3092, 3106, 3107, 3109, 3112, 3115, 3122, 3126, 3462, 3523, 3534, 3581
Zero-point energy: 187.2 kcal/mol
Entropy at 298.15 K (vibrations below 60 cm^-1 counted as 60): 562.5 J/(mol K)
Rotational constants (GHz): 0.778, 0.420, 0.336

35
C[Si](C)(C)[C@H]1CCN[C@H](NN)[C@@H]1[N+](=O)[O-] C8H20N4O2Si
C -2.836 1.223 -0.720
Si -1.055 1.719 -0.464
C -0.888 2.723 1.103
C -0.487 2.720 -1.937
C 0.070 0.192 -0.342
C 1.554 0.594 -0.450
C 2.485 -0.600 -0.302
N 2.212 -1.279 0.964
C 0.868 -1.815 1.018
N 0.607 -2.757 -0.065
N 1.372 -3.941 0.177
C -0.064 -0.599 0.959
N -1.488 -1.009 1.206
O -2.025 -1.760 0.399
O -2.044 -0.551 2.192
H -3.257 0.705 0.142
H -2.943 0.570 -1.587
H -3.441 2.114 -0.898
H -1.266 2.173 1.965
H 0.150 2.996 1.301
H -1.462 3.648 1.023
H -1.169 3.556 -2.106
H 0.511 3.132 -1.790
H -0.473 2.117 -2.846
H -0.167 -0.483 -1.170
H 1.731 1.073 -1.413
H 1.794 1.323 0.328
H 2.356 -1.265 -1.162
H 3.521 -0.263 -0.281
H 2.850 -2.056 1.082
H 0.756 -2.298 1.998
H -0.383 -2.956 -0.125
H 0.833 -4.620 0.705
H 1.594 -4.352 -0.718
H 0.181 0.026 1.814